## Geometry (calculated, gas phase, Å, at the energy minimum)

23
C11H10ClF
C -0.9362 1.5884 0.2488
C -0.2986 -0.3974 -1.1592
C -0.9265 -1.3418 -1.9775
C -0.9651 0.8858 -0.8932
C -0.3323 -2.5643 -2.2585
C 0.9188 -2.8449 -1.7256
C 0.9706 -0.7010 -0.6560
H -0.7267 1.3652 3.6897
F -1.4872 2.9540 2.6826
H -1.4678 2.5312 0.2801
C -0.6080 1.9103 2.7661
H -1.5549 1.2843 -1.7103
Cl 1.6714 -4.3658 -2.0688
H 2.5632 -2.1459 -0.5464
C 1.5804 -1.9184 -0.9319
C -0.2858 1.1745 1.5042
H 1.5008 0.0328 -0.0658
H -0.0993 0.1161 1.6182
H -1.8999 -1.1177 -2.3932
C 0.7303 2.1100 2.1636
H -0.8263 -3.2922 -2.8845
H 0.8864 3.0563 1.6677
H 1.5926 1.6803 2.6500
SMILES: F[C@@H]1C[C@@H]1/C=C\c1ccc(Cl)cc1